Reaction energies, computed (gas phase, 298.15 K, from a machine-learned potential, ±0.6 kcal/mol)

| reaction | type | ΔH (kcal/mol) |
| --- | --- | --- |
| CCc1cc(Br)no1 + chlorine, ClCl ⇌ CCc1onc(Br)c1Cl + hydrogen chloride, Cl | chlorination of the aromatic ring | -24.8 |
| CCc1cc(Br)no1 + nitric acid, O[N+](=O)[O-] ⇌ CCc1onc(Br)c1[N+](=O)[O-] + water, O | nitration of the aromatic ring with nitric acid | -22.6 |
| CCc1cc(Br)no1 + methane, C ⇌ ethane, CC + Cc1cc(Br)no1 | exchange of groups with methane | 2.4 |
| CCc1cc(Br)no1 + chlorine, ClCl ⇌ ClCCc1cc(Br)no1 + hydrogen chloride, Cl | chlorination of a saturated carbon | -27.4 |
| CCc1cc(Br)no1 + hydrogen chloride, Cl ⇌ CCc1cc(Cl)no1 + hydrogen bromide, Br | exchange of bromine for chlorine | 1.0 |
| CCc1cc(Br)no1 + chlorine, ClCl ⇌ CC(Cl)c1cc(Br)no1 + hydrogen chloride, Cl | chlorination of a saturated carbon | -27.4 |